Geometry and vibrations, calculated (gas phase, Å, at the energy minimum)

CC#Cn1c(SC)cnc1/C=N/O, C8H9N3OS:

Frequencies (harmonic, cm-1): 12, 39, 57, 71, 99, 115, 126, 160, 166, 230, 242, 296, 300, 361, 399, 413, 418, 431, 505, 554, 591, 653, 718, 719, 844, 869, 958, 978, 978, 992, 1001, 1010, 1054, 1058, 1165, 1219, 1268, 1308, 1350, 1351, 1403, 1416, 1471, 1475, 1489, 1491, 1493, 1515, 1556, 1682, 2355, 3050, 3051, 3124, 3127, 3149, 3154, 3157, 3266, 3839
Zero-point energy: 4.422 eV
Entropy at 298.15 K (vibrations below 60 cm^-1 counted as 60): 506.7 J/(mol K)
Rotational constants (GHz): 0.934, 0.518, 0.350

22
CC#Cn1c(SC)cnc1/C=N/O C8H9N3OS
H 3.0077 3.2507 -0.9643
N 0.4723 -0.5849 0.2510
S -1.4974 -2.5235 0.3327
H -2.2495 2.1738 -2.0893
C 1.6850 -0.3366 0.8528
N 1.9885 -1.2711 1.7291
C 2.5625 0.7883 0.6067
C -2.6937 -1.4047 1.1046
C -0.0144 -1.7694 0.8155
C -0.8016 0.7490 -1.5184
C -0.1737 0.1431 -0.6912
N 2.2923 1.6855 -0.2619
O 3.3081 2.6423 -0.2854
H -2.5623 -1.3995 2.1828
H -2.5905 -0.4018 0.6990
C -1.5221 1.5007 -2.5388
H 0.9269 -3.0283 2.3400
H 3.4679 0.8184 1.2041
H -0.8254 2.0931 -3.1291
H -3.6787 -1.7943 0.8577
C 0.9453 -2.1549 1.7126
H -2.0471 0.8243 -3.2102

C/C(=C(/CO)c1ncsn1)[C@@]1(C=O)CSCN[C@@H]1B(O)O, C11H16BN3O4S2:

Frequencies (harmonic, cm-1): 32, 43, 52, 75, 85, 102, 118, 123, 144, 155, 165, 167, 190, 198, 216, 265, 279, 307, 319, 330, 335, 382, 392, 409, 433, 461, 472, 508, 513, 538, 547, 575, 596, 604, 615, 673, 679, 708, 718, 773, 775, 801, 826, 840, 854, 857, 883, 892, 917, 948, 966, 978, 1025, 1032, 1041, 1052, 1060, 1068, 1087, 1104, 1125, 1131, 1158, 1196, 1218, 1231, 1242, 1269, 1283, 1307, 1316, 1327, 1344, 1376, 1401, 1407, 1414, 1421, 1444, 1456, 1469, 1476, 1479, 1495, 1504, 1506, 1528, 1670, 1770, 2949, 3027, 3036, 3052, 3058, 3064, 3107, 3124, 3148, 3183, 3193, 3232, 3499, 3762, 3780, 3851
Zero-point energy: 7.769 eV
Entropy at 298.15 K (vibrations below 60 cm^-1 counted as 60): 618.6 J/(mol K)
Rotational constants (GHz): 0.467, 0.172, 0.149

37
C/C(=C(/CO)c1ncsn1)[C@@]1(C=O)CSCN[C@@H]1B(O)O C11H16BN3O4S2
H 0.6023 -1.7999 -4.3072
H -0.9334 2.1966 1.8630
O -2.3338 0.7800 -2.0661
C 0.1343 1.1224 4.7363
N -0.2596 0.8630 3.5193
H -2.0827 1.5672 0.6919
C 0.6563 -1.3917 -3.3005
S 1.1421 0.3545 -3.4906
O -2.4707 -0.9305 0.5418
H -0.8808 2.7595 0.1951
H 1.6950 -1.2596 0.0498
C -1.0515 1.8891 0.8329
H -0.5409 1.3196 5.5543
C 0.7805 0.2501 1.3096
H 0.1126 -1.7534 -0.6988
H 1.3034 1.8104 -1.6404
C -0.6069 -1.1205 -1.2226
H 3.3254 0.3008 1.6906
O 3.1424 -0.1238 0.8447
N -0.6007 -1.5760 -2.6204
H 1.4409 -1.9145 -2.7522
C -0.1096 0.7826 0.4436
C 1.1476 0.7330 -1.7224
O -2.7589 -2.4874 -1.1960
C -0.1857 0.3635 -1.0346
H -1.3221 -1.0760 -3.1290
H -2.2920 -2.8108 -1.9745
H -0.9541 2.2348 -2.0053
C 1.8747 -0.7464 0.9844
N 2.0372 0.7417 3.3089
H 1.9998 0.2572 -1.2470
C 0.8468 0.6568 2.7324
H -3.3189 -1.2940 0.8061
B -2.0304 -1.4992 -0.6126
H 1.9085 -1.5032 1.7733
C -1.2467 1.2014 -1.7538
S 1.8296 1.1029 4.8961

C/C(=C(\CO)c1ncsn1)[C@@]1(C=O)CSCN[C@@H]1B(O)O, C11H16BN3O4S2:

Frequencies (harmonic, cm-1): 33, 44, 51, 59, 77, 101, 126, 133, 144, 158, 168, 177, 207, 218, 233, 243, 271, 278, 285, 295, 320, 361, 370, 404, 431, 451, 455, 482, 502, 509, 548, 551, 579, 611, 635, 652, 683, 694, 726, 757, 785, 787, 812, 838, 842, 854, 879, 894, 920, 946, 971, 987, 1013, 1026, 1040, 1054, 1060, 1063, 1081, 1111, 1122, 1141, 1150, 1216, 1226, 1244, 1247, 1268, 1274, 1282, 1292, 1324, 1347, 1367, 1375, 1408, 1416, 1434, 1445, 1457, 1458, 1478, 1484, 1488, 1504, 1508, 1547, 1675, 1762, 2931, 2964, 3005, 3036, 3051, 3064, 3094, 3101, 3110, 3129, 3153, 3229, 3490, 3814, 3849, 3863
Zero-point energy: 7.737 eV
Entropy at 298.15 K (vibrations below 60 cm^-1 counted as 60): 621.4 J/(mol K)
Rotational constants (GHz): 0.406, 0.216, 0.200

37
C/C(=C(\CO)c1ncsn1)[C@@]1(C=O)CSCN[C@@H]1B(O)O C11H16BN3O4S2
O 1.3130 -2.4144 -2.7619
C 0.1958 1.5918 0.3189
S 0.2263 1.3196 3.5124
H 0.3473 -3.7222 -1.4681
H 1.4270 2.9680 2.2885
O -1.4882 -1.3171 1.8541
C 0.3607 2.7749 2.4667
N -1.8634 -0.5021 -1.0431
C 0.8620 -0.8440 0.0496
S -3.3762 -2.3170 -1.8525
C -1.1863 -1.6935 -1.0799
C -3.0919 -0.6926 -1.4397
H 2.7854 -1.3501 0.9299
C 2.3724 -0.8152 0.0727
N -1.8385 -2.7627 -1.4963
O 0.1308 1.3721 -2.2075
N -0.3825 2.5983 1.2314
H -0.0597 3.6071 3.0274
C -1.2399 -0.2278 1.3959
H -0.3805 1.5059 -3.0077
H -2.0729 2.6233 -0.3182
H -3.8274 0.0948 -1.5030
O -1.7227 2.4321 -1.1930
C 0.1753 0.1776 0.9626
H -0.3893 3.4894 0.7475
H 2.7253 0.2139 0.1333
H 1.4963 -3.1939 -3.2889
H 2.7840 -1.2377 -0.8381
H 0.9359 -0.7987 2.7420
C 0.9580 0.1973 2.3010
H 1.2592 1.8159 0.1321
H 1.8942 -3.0979 -0.8855
C 0.9906 -2.8427 -1.4388
C 0.2402 -1.7398 -0.7462
H 1.9924 0.4970 2.1455
H -2.0016 0.5606 1.3451
B -0.5509 1.7299 -1.0884

C/C(=C(\CO)c1ncsn1)[C@@]1(C=O)CSCN[C@H]1B(O)O, C11H16BN3O4S2:

Frequencies (harmonic, cm-1): 25, 52, 63, 87, 95, 99, 109, 131, 142, 146, 173, 193, 206, 223, 238, 243, 279, 283, 302, 348, 360, 383, 413, 432, 443, 447, 455, 472, 510, 516, 543, 585, 604, 625, 638, 667, 675, 700, 755, 769, 781, 791, 807, 821, 844, 854, 886, 916, 943, 946, 969, 975, 1030, 1035, 1050, 1056, 1068, 1078, 1095, 1131, 1138, 1153, 1166, 1191, 1218, 1233, 1240, 1264, 1282, 1313, 1320, 1340, 1384, 1390, 1406, 1409, 1410, 1428, 1430, 1442, 1457, 1474, 1486, 1498, 1510, 1515, 1537, 1660, 1732, 2892, 2978, 3011, 3035, 3039, 3080, 3092, 3115, 3138, 3143, 3169, 3232, 3536, 3604, 3815, 3851
Zero-point energy: 7.765 eV
Entropy at 298.15 K (vibrations below 60 cm^-1 counted as 60): 612.9 J/(mol K)
Rotational constants (GHz): 0.418, 0.198, 0.169

37
C/C(=C(\CO)c1ncsn1)[C@@]1(C=O)CSCN[C@H]1B(O)O C11H16BN3O4S2
C 1.3048 -0.8660 1.2430
S -3.1852 -0.6753 -3.7382
H -3.5230 1.3377 -0.0559
O -0.9158 -2.2644 -0.1228
C -1.5449 -1.1092 -3.6363
H 4.4932 0.0706 0.8183
H 0.2746 -0.6013 4.4249
O -0.9359 -1.3216 2.4719
O -2.8167 2.8576 -1.2711
H 2.7269 -0.0275 2.4464
N -3.1169 0.1910 -2.3479
C 1.7129 0.1342 -1.0433
N -0.9658 -0.6064 -2.5802
H 1.9507 1.1590 -0.7701
C 3.6602 -0.6250 0.7383
H 1.5753 -1.9284 1.0977
H 0.9737 1.6281 1.4262
C 0.0546 -1.7243 -0.6180
H -3.2744 2.4142 -1.9902
H -2.3131 2.4129 0.6257
H -1.0384 -1.7282 -4.3606
H 1.3528 0.1228 -2.0704
C -0.0847 1.6802 1.1843
C -2.5965 1.8765 -0.2711
H -1.2018 -1.6262 1.5879
H -0.6487 1.4837 2.0979
S 3.2208 -0.8592 -1.0218
C -1.5418 0.8592 -0.6460
C 0.6187 -0.4139 -0.1058
B 0.3445 -0.8927 2.5102
C -0.4214 0.6867 0.0930
C -1.8871 0.1131 -1.8613
O 0.8950 -0.5050 3.6986
N 2.5218 -0.0928 1.4578
H 3.9800 -1.6124 1.0924
H -0.3102 2.6957 0.8682
H 0.6615 -2.2432 -1.3714

C/C(=C(/Cl)C=O)c1ccc(N(C)C)cc1, C12H14ClNO:

Frequencies (harmonic, cm-1): 19, 45, 56, 86, 100, 123, 156, 164, 174, 206, 212, 235, 280, 306, 327, 352, 411, 423, 436, 478, 505, 510, 563, 604, 642, 653, 743, 778, 818, 832, 890, 958, 971, 975, 996, 1011, 1029, 1044, 1087, 1090, 1135, 1149, 1155, 1164, 1201, 1221, 1268, 1306, 1337, 1361, 1388, 1414, 1426, 1444, 1461, 1479, 1486, 1489, 1496, 1504, 1518, 1536, 1563, 1599, 1618, 1661, 1741, 2966, 2987, 2992, 3056, 3088, 3090, 3124, 3137, 3146, 3154, 3181, 3197, 3224, 3226
Zero-point energy: 6.384 eV
Entropy at 298.15 K (vibrations below 60 cm^-1 counted as 60): 527.4 J/(mol K)
Rotational constants (GHz): 1.315, 0.247, 0.221

29
C/C(=C(/Cl)C=O)c1ccc(N(C)C)cc1 C12H14ClNO
Cl 1.9651 0.2745 -3.2695
C -1.1574 -2.2714 -2.4054
H 0.0596 -2.3334 0.1430
C 0.1984 0.7591 1.5393
H 0.2330 -1.2653 2.3029
C 0.1743 -0.6421 1.4249
O -0.3019 -2.2419 -5.0680
N 0.3342 1.3762 2.7695
H -1.9993 -1.9171 -2.9994
C 0.6662 -0.8812 -3.3615
H 0.2081 3.1162 3.8814
H -1.5237 -2.5253 -1.4146
C 0.0111 -0.5109 -0.9960
C 0.0926 1.5057 0.3523
H 0.6941 3.3636 2.2141
H -0.9419 0.1774 3.9742
C 0.0335 2.7892 2.8606
C 0.5803 -1.4977 -4.7013
H -0.0577 1.4896 -1.7699
H 0.2087 1.2203 4.8298
H -1.0037 3.0199 2.5898
H 0.7799 -0.2357 4.0341
C 0.0184 0.8801 -0.8810
H 0.0665 2.5830 0.3837
H -0.7813 -3.1604 -2.9035
C 0.0727 -1.2524 0.1860
C 0.0739 0.5890 3.9565
C -0.1107 -1.1915 -2.2987
H 1.4072 -1.2175 -5.3733

C/C(=C(\Cl)C=O)c1ccc(N(C)C)cc1, C12H14ClNO:

Frequencies (harmonic, cm-1): 39, 46, 64, 68, 84, 106, 134, 163, 177, 208, 234, 254, 261, 300, 309, 393, 403, 425, 438, 480, 499, 555, 581, 589, 652, 676, 730, 746, 823, 824, 837, 958, 971, 977, 1004, 1023, 1048, 1056, 1081, 1088, 1136, 1153, 1154, 1176, 1202, 1222, 1268, 1320, 1341, 1360, 1389, 1409, 1413, 1445, 1462, 1480, 1487, 1492, 1497, 1504, 1519, 1537, 1565, 1598, 1638, 1661, 1738, 2990, 2995, 3000, 3040, 3087, 3090, 3106, 3138, 3148, 3160, 3179, 3180, 3224, 3225
Zero-point energy: 6.387 eV
Entropy at 298.15 K (vibrations below 60 cm^-1 counted as 60): 531.5 J/(mol K)
Rotational constants (GHz): 1.296, 0.236, 0.213

29
C/C(=C(\Cl)C=O)c1ccc(N(C)C)cc1 C12H14ClNO
C 0.7147 3.4714 -0.7115
H -0.5949 -4.7720 0.0837
H 0.4763 -3.7775 -0.9187
Cl 1.1455 5.1414 -0.6054
N -0.9782 -2.7444 0.2374
C -1.3427 -0.3470 0.0835
C 1.0476 2.5865 0.2543
H -3.0431 -2.4276 0.4108
H -2.4074 -0.4862 -0.0151
C 1.8903 2.9538 1.4365
H 1.2513 3.0793 2.3127
O -0.3546 3.8899 -2.7929
H 1.5969 -2.0069 0.4067
C 1.3743 0.1036 0.3540
H -1.5331 1.7756 0.0224
H 2.5848 2.1466 1.6648
C 0.0258 3.0965 -1.9632
H -2.4871 -2.6514 -1.2565
C -0.4858 -1.4541 0.2085
C -0.0467 -3.8356 0.0426
H -2.5621 -4.0238 -0.1364
H 2.4421 3.8741 1.2751
C 0.5233 1.2039 0.2235
C 0.8922 -1.1942 0.3294
C -2.3352 -2.9650 -0.2174
H -0.0893 2.0138 -2.1093
H 0.6963 -3.8539 0.8380
H 2.4415 0.2575 0.4442
C -0.8427 0.9456 0.0983